## Bond dissociation enthalpies, calculated (isolated molecules, 298.15 K, ±0.02 eV)

### CN(C)CC=N

| bond | radicals formed | bond dissociation enthalpy (eV) |
| --- | --- | --- |
| C-H | CN(C)C[C]=N + hydrogen atom, [H] | 4.146 |
| C-H | [CH2]N(C)CC=N + hydrogen atom, [H] | 4.041 |
| N-H | CN(C)CC=[N] + hydrogen atom, [H] | 3.889 |
| C-C | [CH2]N(C)C + [CH]=N | 3.505 |
| C-H | CN(C)[CH]C=N + hydrogen atom, [H] | 3.414 |
| C-N | methyl radical, [CH3] + C[N]CC=N | 3.406 |
| C-N | C[N]C + [CH2]C=N | 2.995 |

### C[Si](C)(C)CC(N)c1ccc(F)cc1

| bond | radicals formed | bond dissociation enthalpy (eV) |
| --- | --- | --- |
| C-F | C[Si](C)(C)CC(N)c1cc[c]cc1 + fluorine atom, [F] | 5.492 |
| C-H | C[Si](C)(C)CC(N)c1c[c]c(F)cc1 + hydrogen atom, [H] | 4.977 |
| C-H | C[Si](C)(C)CC(N)c1[c]cc(F)cc1 + hydrogen atom, [H] | 4.886 |
| N-H | C[Si](C)(C)CC([NH])c1ccc(F)cc1 + hydrogen atom, [H] | 4.392 |
| C-H | [CH2][Si](C)(C)CC(N)c1ccc(F)cc1 + hydrogen atom, [H] | 4.377 |
| C-H | C[Si](C)(C)[CH]C(N)c1ccc(F)cc1 + hydrogen atom, [H] | 4.247 |
| C-C | C[Si](C)(C)C[CH]N + Fc1cc[c]cc1 | 4.179 |
| C-Si | methyl radical, [CH3] + C[Si](C)CC(N)c1ccc(F)cc1 | 4.027 |
| C-Si | C[Si](C)C + [CH2]C(N)c1ccc(F)cc1 | 3.974 |
| C-H | C[Si](C)(C)C[C](N)c1ccc(F)cc1 + hydrogen atom, [H] | 3.451 |
| C-N | C[Si](C)(C)C[CH]c1ccc(F)cc1 + amino radical, [NH2] | 3.149 |
| C-C | [CH2][Si](C)(C)C + N[CH]c1ccc(F)cc1 | 3.036 |

### O=C(NC1CCCCS1)NC12CCCOCNC1CCC2

| bond | radicals formed | bond dissociation enthalpy (eV) |
| --- | --- | --- |
| N-H | O=C([N]C12CCCOCNC1CCC2)NC1CCCCS1 + hydrogen atom, [H] | 4.489 |
| N-H | O=C([N]C1CCCCS1)NC12CCCOCNC1CCC2 + hydrogen atom, [H] | 4.442 |
| C-H | O=C(NC1C[CH]CCS1)NC12CCCOCNC1CCC2 + hydrogen atom, [H] | 4.302 |
| C-H | O=C(NC1[CH]CCCS1)NC12CCCOCNC1CCC2 + hydrogen atom, [H] | 4.279 |
| C-H | O=C(NC1CC[CH]CS1)NC12CCCOCNC1CCC2 + hydrogen atom, [H] | 4.269 |
| C-H | O=C(NC1CCCCS1)NC12CC[CH]OCNC1CCC2 + hydrogen atom, [H] | 4.250 |
| C-H | O=C(NC1CCCCS1)NC12[CH]CCC1NCOCCC2 + hydrogen atom, [H] | 4.248 |
| C-H | O=C(NC1CCCCS1)NC12C[CH]CC1NCOCCC2 + hydrogen atom, [H] | 4.203 |
| C-H | O=C(NC1CCCCS1)NC12C[CH]COCNC1CCC2 + hydrogen atom, [H] | 4.201 |
| C-H | O=C(NC1CCCCS1)NC12[CH]CCOCNC1CCC2 + hydrogen atom, [H] | 4.196 |
| C-H | O=C(NC1CCCCS1)NC12CC[CH]C1NCOCCC2 + hydrogen atom, [H] | 4.188 |
| C-N | O=[C]NC1CCCCS1 + [NH]C12CCCOCNC1CCC2 | 4.124 |
| N-H | O=C(NC1CCCCS1)NC12CCCOC[N]C1CCC2 + hydrogen atom, [H] | 4.072 |
| C-H | O=C(NC1CCCCS1)NC12CCCO[CH]NC1CCC2 + hydrogen atom, [H] | 4.050 |
| C-H | O=C(NC1CCC[CH]S1)NC12CCCOCNC1CCC2 + hydrogen atom, [H] | 4.036 |
| C-H | O=C(N[C]1CCCCS1)NC12CCCOCNC1CCC2 + hydrogen atom, [H] | 4.036 |
| C-H | O=C(NC1CCCCS1)NC12CCCOCN[C]1CCC2 + hydrogen atom, [H] | 4.024 |
| C-N | O=[C]NC12CCCOCNC1CCC2 + [NH]C1CCCCS1 | 3.993 |
| C-N | [NH]C(=O)NC1CCCCS1 + C1COCNC2CCC[C]2C1 | 3.905 |
| C-N | [NH]C(=O)NC12CCCOCNC1CCC2 + [CH]1CCCCS1 | 3.678 |

### CN(Cc1ccc(Cl)cc1)N=O

| bond | radicals formed | bond dissociation enthalpy (eV) |
| --- | --- | --- |
| C-H | CN(Cc1c[c]c(Cl)cc1)N=O + hydrogen atom, [H] | 4.969 |
| C-H | CN(Cc1[c]cc(Cl)cc1)N=O + hydrogen atom, [H] | 4.901 |
| C-Cl | CN(Cc1cc[c]cc1)N=O + chlorine atom, [Cl] | 4.202 |
| C-C | [CH2]N(C)N=O + Clc1cc[c]cc1 | 4.022 |
| C-H | [CH2]N(Cc1ccc(Cl)cc1)N=O + hydrogen atom, [H] | 3.920 |
| C-H | CN([CH]c1ccc(Cl)cc1)N=O + hydrogen atom, [H] | 3.720 |
| C-N | methyl radical, [CH3] + O=N[N]Cc1ccc(Cl)cc1 | 3.037 |
| C-N | C[N]N=O + [CH2]c1ccc(Cl)cc1 | 2.464 |
| N-N | C[N]Cc1ccc(Cl)cc1 + [N]=O | 2.005 |

### N#CCC(=O)C=CCC1CC1

| bond | radicals formed | bond dissociation enthalpy (eV) |
| --- | --- | --- |
| C-C | [C]#N + [CH2]C(=O)C=CCC1CC1 | 4.888 |
| C-H | N#CCC(=O)[C]=CCC1CC1 + hydrogen atom, [H] | 4.746 |
| C-H | N#CCC(=O)C=CCC1[CH]C1 + hydrogen atom, [H] | 4.734 |
| C-H | N#CCC(=O)C=[C]CC1CC1 + hydrogen atom, [H] | 4.653 |
| C-H | N#CCC(=O)C=CC[C]1CC1 + hydrogen atom, [H] | 4.642 |
| C-C | N#CC[C]=O + [CH]=CCC1CC1 | 4.336 |
| C-C | [CH]=CC(=O)CC#N + [CH2]C1CC1 | 4.334 |
| C-H | N#C[CH]C(=O)C=CCC1CC1 + hydrogen atom, [H] | 3.853 |
| C-C | [CH2]C=CC(=O)CC#N + [CH]1CC1 | 3.523 |
| C-H | N#CCC(=O)C=C[CH]C1CC1 + hydrogen atom, [H] | 3.432 |
| C-C | [CH2]C#N + O=[C]C=CCC1CC1 | 3.229 |

### O=[N+]([O-])CC#CC(F)(F)F

| bond | radicals formed | bond dissociation enthalpy (eV) |
| --- | --- | --- |
| C-C | [C]#CC[N+](=O)[O-] + F[C](F)F | 5.398 |
| C-C | [CH2][N+](=O)[O-] + [C]#CC(F)(F)F | 5.214 |
| C-F | O=[N+]([O-])CC#C[C](F)F + fluorine atom, [F] | 5.066 |
| C-H | O=[N+]([O-])[CH]C#CC(F)(F)F + hydrogen atom, [H] | 3.861 |
| C-N | O=[N+][O-] + [CH2]C#CC(F)(F)F | 1.865 |